Relaxed molecules: computed positions (Å); atoms in the order of the SMILES, hydrogens last

**CSCC[C@H](Cl)c1ccco1**

22
CSCC[C@H](Cl)c1ccco1
C 2.463 -1.065 -2.350
S 1.505 -1.646 -0.941
C 1.517 -0.151 0.073
C 0.729 1.022 -0.497
C -0.747 0.695 -0.672
Cl -1.568 2.119 -1.423
C -1.412 0.325 0.593
C -2.178 -0.739 0.946
C -2.496 -0.561 2.331
C -1.896 0.595 2.705
O -1.224 1.148 1.661
H 2.613 -1.921 -3.004
H 1.938 -0.290 -2.905
H 3.433 -0.695 -2.025
H 1.102 -0.456 1.035
H 2.553 0.144 0.243
H 0.820 1.875 0.177
H 1.135 1.329 -1.461
H -0.876 -0.123 -1.375
H -2.474 -1.545 0.300
H -3.088 -1.203 2.958
H -1.851 1.137 3.631

**CC(C)C[C@H](O)C(C)C**

27
CC(C)C[C@H](O)C(C)C
C -1.187 2.303 0.353
C -0.977 1.512 -0.932
C -2.245 1.523 -1.776
C -0.561 0.069 -0.651
C 0.709 -0.082 0.169
O 1.700 0.702 -0.493
C 1.155 -1.537 0.321
C 2.471 -1.628 1.087
C 0.095 -2.375 1.028
H -1.543 3.310 0.132
H -1.934 1.817 0.986
H -0.265 2.395 0.925
H -0.174 1.986 -1.499
H -3.072 1.064 -1.230
H -2.537 2.542 -2.031
H -2.107 0.969 -2.705
H -1.380 -0.431 -0.127
H -0.418 -0.456 -1.601
H 0.540 0.323 1.176
H 2.501 0.682 0.033
H 1.311 -1.932 -0.688
H 2.772 -2.668 1.211
H 2.365 -1.193 2.084
H 3.288 -1.121 0.573
H -0.821 -2.458 0.446
H 0.467 -3.383 1.209
H -0.157 -1.936 1.996

**C[S@](=O)/C=C/C=N\Oc1ccccc1**

25
C[S@](=O)/C=C/C=N\Oc1ccccc1
C 4.676 -0.724 2.294
S 3.146 -1.602 2.655
O 2.847 -2.450 1.484
C 2.098 -0.175 2.558
C 1.136 -0.133 1.632
C 0.217 0.988 1.545
N -0.709 1.167 0.673
O -0.741 0.118 -0.238
C -1.732 0.255 -1.187
C -1.744 -0.753 -2.146
C -2.702 -0.724 -3.148
C -3.643 0.302 -3.194
C -3.611 1.298 -2.228
C -2.657 1.288 -1.213
H 4.859 0.018 3.069
H 4.582 -0.262 1.314
H 5.468 -1.469 2.294
H 2.251 0.590 3.311
H 1.047 -0.953 0.931
H 0.284 1.787 2.273
H -1.007 -1.540 -2.093
H -2.714 -1.506 -3.894
H -4.388 0.323 -3.975
H -4.337 2.098 -2.255
H -2.631 2.059 -0.462

**CC(C)(C)CC(=O)Cc1ccc(Cl)cc1**

32
CC(C)(C)CC(=O)Cc1ccc(Cl)cc1
C 2.314 1.557 -1.964
C 0.947 1.468 -1.289
C -0.013 2.430 -1.990
C 1.057 1.862 0.183
C 0.354 0.060 -1.417
C 1.029 -1.062 -0.661
O 2.183 -1.037 -0.292
C 0.140 -2.252 -0.335
C -0.729 -1.899 0.847
C -0.139 -1.630 2.084
C -0.911 -1.262 3.178
C -2.289 -1.163 3.031
Cl -3.258 -0.701 4.390
C -2.899 -1.425 1.814
C -2.111 -1.789 0.727
H 3.027 0.881 -1.499
H 2.699 2.575 -1.888
H 2.238 1.307 -3.023
H -0.995 2.419 -1.515
H 0.372 3.449 -1.945
H -0.138 2.161 -3.041
H 1.380 2.900 0.270
H 1.777 1.236 0.705
H 0.090 1.768 0.684
H 0.345 -0.244 -2.472
H -0.695 0.077 -1.104
H -0.487 -2.501 -1.193
H 0.784 -3.098 -0.104
H 0.936 -1.701 2.187
H -0.454 -1.053 4.135
H -3.972 -1.344 1.721
H -2.585 -1.993 -0.225

**Cc1ccc(C2=C[C@H]2[SiH3])cc1**

23
Cc1ccc(C2=C[C@H]2[SiH3])cc1
C 1.952 2.305 -2.676
C 1.281 1.552 -1.565
C 1.109 0.171 -1.639
C 0.515 -0.532 -0.598
C 0.079 0.136 0.546
C -0.536 -0.604 1.617
C -1.092 -0.708 2.782
C -0.949 -2.015 2.009
Si -2.423 -2.827 1.219
C 0.243 1.524 0.625
C 0.835 2.217 -0.419
H 3.023 2.399 -2.485
H 1.830 1.794 -3.629
H 1.547 3.311 -2.770
H 1.444 -0.361 -2.521
H 0.385 -1.604 -0.662
H -1.443 -0.275 3.699
H -0.144 -2.679 2.327
H -2.040 -3.575 0.000
H -3.397 -1.779 0.848
H -3.072 -3.785 2.140
H -0.100 2.050 1.504
H 0.951 3.290 -0.349

**O=CC(=O)CCC(=O)O**

15
O=CC(=O)CCC(=O)O
O 1.994 -1.928 1.742
C 1.375 -0.960 2.103
C 0.252 -0.347 1.276
O -0.378 0.565 1.761
C -0.019 -0.947 -0.074
C -0.946 -0.082 -0.898
C -0.292 1.223 -1.262
O 0.855 1.513 -1.035
O -1.142 2.045 -1.902
H 1.557 -0.447 3.061
H -0.449 -1.939 0.089
H 0.935 -1.109 -0.575
H -1.228 -0.581 -1.826
H -1.868 0.142 -0.364
H -0.647 2.850 -2.098